Bonds broken and formed, calculated (gas phase, 298.15 K, bond dissociation enthalpies in kJ/mol, from a machine-learned potential, ±1.8 kJ/mol)

CC(=O)OC=O + methane (C) → acetone (CC(C)=O) + formic acid (O=CO): ΔH 12.7 kJ/mol
  broken: C-O in CC(=O)OC=O 395.5, C-H in methane (C) 438.0
  formed: C-C in acetone (CC(C)=O) 352.2, O-H in formic acid (O=CO) 468.6